## Bond dissociation enthalpies, computed (isolated molecules, 298.15 K, machine-learned potential, ±0.5 kcal/mol)

### C#CC1CCC(C(=O)OC)CC1

bond	radicals formed	bond dissociation enthalpy (kcal/mol)
C-H	[C]#CC1CCC(C(=O)OC)CC1 + [H] (hydrogen atom)	133.1
C-C	[C]#C + COC(=O)C1CC[CH]CC1	124.6
C-H	C#CC1[CH]CC(C(=O)OC)CC1 + [H] (hydrogen atom)	100.6
C-O	C#CC1CCC([C]=O)CC1 + C[O] (methoxy radical)	100.2
C-H	C#CC1C[CH]C(C(=O)OC)CC1 + [H] (hydrogen atom)	99.8
C-H	C#CC1CCC(C(=O)O[CH2])CC1 + [H] (hydrogen atom)	99.4
C-C	C#CC1CC[CH]CC1 + CO[C]=O	92.9
C-H	C#CC1CC[C](C(=O)OC)CC1 + [H] (hydrogen atom)	91.1
C-O	C#CC1CCC(C([O])=O)CC1 + [CH3] (methyl radical)	87.6
C-H	C#C[C]1CCC(C(=O)OC)CC1 + [H] (hydrogen atom)	87.6

### CC#CC=C=CC(C)(C)C

bond	radicals formed	bond dissociation enthalpy (kcal/mol)
C-C	[CH3] (methyl radical) + [C]#CC=C=CC(C)(C)C	122.1
C-C	[C]#CC + [CH]=C=CC(C)(C)C	115.4
C-H	[CH2]C(C)(C)C=C=CC#CC + [H] (hydrogen atom)	102.3
C-H	[CH2]C#CC=C=CC(C)(C)C + [H] (hydrogen atom)	87.8
C-H	CC#CC=C=[C]C(C)(C)C + [H] (hydrogen atom)	83.2
C-H	CC#C[C]=C=CC(C)(C)C + [H] (hydrogen atom)	82.3
C-C	CC#CC=C=C[C](C)C + [CH3] (methyl radical)	75.2
C-C	[CH]=C=CC#CC + C[C](C)C (tert-butyl radical)	72.2

### CC(=O)NN1CCC(OC(C)=O)C1

bond	radicals formed	bond dissociation enthalpy (kcal/mol)
C-O	CC(=O)NN1CCC([O])C1 + C[C]=O (acetyl radical)	100.0
C-H	CC(=O)NN1C[CH]C(OC(C)=O)C1 + [H] (hydrogen atom)	99.4
C-H	CC(=O)NN1CC[C](OC(C)=O)C1 + [H] (hydrogen atom)	99.2
C-H	[CH2]C(=O)OC1CCN(NC(C)=O)C1 + [H] (hydrogen atom)	99.2
C-H	[CH2]C(=O)NN1CCC(OC(C)=O)C1 + [H] (hydrogen atom)	98.7
C-C	CC(=O)NN1CCC(O[C]=O)C1 + [CH3] (methyl radical)	94.6
C-H	CC(=O)NN1[CH]CC(OC(C)=O)C1 + [H] (hydrogen atom)	94.2
C-H	CC(=O)NN1[CH]C(OC(C)=O)CC1 + [H] (hydrogen atom)	91.5
C-O	CC(=O)NN1C[CH]CC1 + CC([O])=O	88.8
C-C	[CH3] (methyl radical) + CC(=O)OC1CCN(N[C]=O)C1	87.6
N-H	CC(=O)[N]N1CCC(OC(C)=O)C1 + [H] (hydrogen atom)	81.1
C-N	C[C]=O (acetyl radical) + CC(=O)OC1CCN([NH])C1	75.9
N-N	CC([NH])=O + CC(=O)OC1CC[N]C1	69.3

### C=C(C=CNC(C)=O)CF

bond	radicals formed	bond dissociation enthalpy (kcal/mol)
C-C	C=[C]CF + [CH]=CNC(C)=O	116.6
C-H	[CH]=C(C=CNC(C)=O)CF + [H] (hydrogen atom)	113.2
C-H	C=C(C=[C]NC(C)=O)CF + [H] (hydrogen atom)	111.0
C-N	[CH]=CC(=C)CF + CC([NH])=O	110.4
C-H	C=C([C]=CNC(C)=O)CF + [H] (hydrogen atom)	106.1
C-F	[CH2]C(=C)C=CNC(C)=O + [F] (fluorine atom)	100.5
C-H	[CH2]C(=O)NC=CC(=C)CF + [H] (hydrogen atom)	98.2
N-H	C=C(C=C[N]C(C)=O)CF + [H] (hydrogen atom)	90.1
C-C	C=C(C=CN[C]=O)CF + [CH3] (methyl radical)	89.8
C-C	C=[C]C=CNC(C)=O + [CH2]F	89.7
C-H	C=C([CH]F)C=CNC(C)=O + [H] (hydrogen atom)	88.0
C-N	C=C(C=C[NH])CF + C[C]=O (acetyl radical)	77.0